Geometry (computed, gas phase, Å, at the energy minimum)

CSc1c[nH]c2cc(CO)ccc12, C10H11NOS

Rotational constants (GHz): 1.695, 0.376, 0.328

24
CSc1c[nH]c2cc(CO)ccc12 C10H11NOS
C -1.259 -0.000 -0.283
H -1.320 -3.412 1.776
C -1.163 3.830 -0.387
H -1.710 3.124 0.233
C 1.082 -1.386 0.526
C 0.002 0.551 -0.525
H 3.205 0.339 -0.334
H -1.840 4.612 -0.723
H -2.153 0.522 -0.598
C 1.153 -0.154 -0.117
H -0.446 -4.176 -0.322
S -0.528 3.014 -1.872
O 0.034 -4.331 0.494
H 1.972 -1.924 0.829
C -0.177 -1.921 0.761
C 1.822 1.751 -1.091
N 2.248 0.598 -0.478
H -2.300 -1.670 0.552
C 0.453 1.769 -1.142
H 0.386 -3.383 2.228
H -0.349 4.271 0.181
C -1.332 -1.226 0.354
C -0.304 -3.279 1.394
H 2.523 2.482 -1.456

CSc1c[nH]c2cc(Cc3ccccc3)ccc12, C16H15NS

Rotational constants (GHz): 1.029, 0.166, 0.158

33
CSc1c[nH]c2cc(Cc3ccccc3)ccc12 C16H15NS
H -2.042 -0.595 -3.556
C -0.012 -1.979 3.198
C -3.423 2.346 -2.591
H -1.817 -1.599 2.160
C -3.324 1.082 -3.158
H -4.184 0.633 -3.636
C 1.304 -1.835 2.843
H -4.358 2.886 -2.626
C -1.108 2.219 -1.935
H 2.741 -0.196 -1.346
H 3.367 -1.081 0.877
H 1.121 0.833 -2.743
C 2.327 -0.963 0.603
C -2.309 2.914 -1.980
C 1.969 -0.472 -0.639
C 0.619 -0.317 -1.021
C -2.116 0.390 -3.113
C -0.029 -1.159 1.111
N -0.816 -1.575 2.160
S 2.679 -2.256 3.832
C 1.315 -1.314 1.503
H -1.433 -0.536 -0.415
H 0.272 -0.654 -3.104
H 4.137 -0.743 4.918
H 3.519 -0.028 3.416
C 0.302 0.192 -2.413
H -0.246 2.659 -1.449
H -0.430 -2.348 4.119
C 3.254 -0.605 4.298
H -2.377 3.899 -1.538
C -0.394 -0.662 -0.140
H 2.488 -0.084 4.867
C -0.996 0.948 -2.502

CSc1c[nH]c2cc(N)ccc12, C9H10N2S

Rotational constants (GHz): 1.793, 0.517, 0.424

22
CSc1c[nH]c2cc(N)ccc12 C9H10N2S
C 0.721 -1.579 -0.559
C 1.942 -1.176 -1.029
H -1.760 -3.765 -2.168
H 2.671 -1.729 -1.593
C 1.078 0.600 0.043
C -1.235 -2.829 -1.987
C 0.151 -0.454 0.135
N -0.662 3.302 1.827
H -1.292 3.254 2.611
C -1.283 0.998 1.388
N 2.162 0.134 -0.663
H 0.142 3.865 2.052
H -1.772 -1.036 0.923
H 1.580 2.652 0.531
S 0.032 -3.173 -0.742
H -2.209 1.184 1.917
H 2.984 0.663 -0.882
C 0.854 1.853 0.613
C -1.046 -0.239 0.826
H -0.776 -2.485 -2.910
H -1.939 -2.086 -1.622
C -0.342 2.047 1.289